# Tautomeric equilibria (calculated, gas phase, 298.15 K, ±0.4 kcal/mol)

tautomer A: tautomer B | ΔH (A to B) (kcal/mol) | ΔG (A to B) (kcal/mol) | B at equilibrium (%)
- C=CCNC(=O)OC: C=CCN=C(O)OC | 19.0 | 19.5 | <1